Tautomers, computed (isolated molecules, 298.15 K, ±2 kJ/mol)

| tautomer A | tautomer B | ΔH (A to B) (kJ/mol) | ΔG (A to B) (kJ/mol) | B at equilibrium (%) |
| --- | --- | --- | --- | --- |
| COc1ncccc1C(=N)O | COc1ncccc1C(N)=O | -54.0 | -55.3 | >99 |
| COC(=O)c1ccc2c(c1)NCC2=N | COC(=O)c1ccc2c(N)c[nH]c2c1 | -36.1 | -38.3 | >99 |
| COC(=O)c1ccc2c(c1)=NCC=2N | COC(=O)c1ccc2c(N)c[nH]c2c1 | -87.5 | -88.4 | >99 |
| COC(O)=C1C=CC2C(=N)C=NC2=C1 | COC(=O)c1ccc2c(N)c[nH]c2c1 | -246.0 | -246.6 | >99 |
| COC(=O)C1=CC2=NC=C(N)C2C=C1 | COC(=O)c1ccc2c(N)c[nH]c2c1 | -151.9 | -152.9 | >99 |
| C=C(O)OCC(=O)NCSC | CSCNC(=O)COC(C)=O | -108.1 | -110.9 | >99 |
| CSCNC(O)=COC(C)=O | CSCNC(=O)COC(C)=O | -111.4 | -108.5 | >99 |
| C=C(O)OC=C(O)NCSC | CSCNC(=O)COC(C)=O | -220.3 | -221.0 | >99 |
| C=C(O)OCC(O)=NCSC | CSCNC(=O)COC(C)=O | -164.0 | -169.3 | >99 |
| CC(C)=C1NC(Cl)=CS1 | CC(C)c1nc(Cl)cs1 | -91.7 | -86.2 | >99 |
| OC=C1NCCCCN1 | O=CC1NCCCCN1 | -12.0 | -11.0 | 99 |
| CC(C)CC(O)=CC(=O)OO | CC(C)CC(=O)CC(=O)OO | 11.9 | 8.7 | 3 |
| CC(C)C=C(O)CC(=O)OO | CC(C)CC(=O)CC(=O)OO | -35.0 | -35.5 | >99 |
| CC(C)C=C(O)C=C(O)OO | CC(C)CC(=O)CC(=O)OO | -123.7 | -121.8 | >99 |